**Geometry, computed (gas phase, Å, at the energy minimum)**

26
C9H14N2S
H 1.2505 -0.7009 -0.7271
S -1.3165 0.3582 1.2492
N 0.7572 -1.5355 1.1341
C -1.2052 -1.9269 -0.3098
C -0.9009 2.4269 -0.4614
H 2.6088 -0.9955 0.3614
C -0.7793 3.0629 -1.8184
H -1.6126 3.7417 -2.0079
H 1.0060 -0.4348 2.9376
H -0.9959 -3.0858 -2.0456
C 0.4607 3.8360 -1.9457
H -0.7938 2.3024 -2.5983
C 1.5749 -0.6584 0.3094
C -1.0411 1.1093 -0.3051
C -0.5194 -2.6847 -1.1630
H 1.5297 0.3841 0.6463
C 1.1638 -1.4407 2.5259
H -0.8752 3.0864 0.3971
N 1.4406 4.4437 -2.0285
H 2.2224 -1.6819 2.6023
H 0.5168 -2.9317 -0.9835
H -1.0418 0.4472 -1.1649
C -0.6577 -1.3672 0.9710
H 0.6034 -2.1585 3.1226
H -2.2498 -1.7057 -0.4944
H -1.1456 -1.8905 1.7967

Structure: C=C[C@H](S/C=C/CC#N)N(C)C

26
C9H14N2S
C -0.9115 2.0749 1.3289
H 0.7634 0.7752 1.5074
H 0.7826 -1.6121 -3.3813
H -0.2055 -2.0491 1.1428
S -0.1460 0.2659 -0.6319
N -0.9476 -0.2439 1.9943
C -0.2735 0.7211 1.1683
H 3.0127 -1.3423 -1.7324
H -0.7897 2.8475 -0.6338
H -2.8657 0.4920 1.5910
H -2.8061 -1.0885 2.3799
C -2.3379 -0.4585 1.6264
H -0.7333 -2.1308 2.8339
H -1.2225 2.2698 2.3490
C 2.4063 -0.6144 -4.2115
C 2.0376 -0.8798 -1.7930
H 0.7531 0.1294 -3.1809
C -0.2366 -1.5043 2.0957
N 3.2075 -0.5187 -5.0391
C 1.4390 -0.4727 -0.6699
H -2.4357 -0.9489 0.6493
C 1.4062 -0.7451 -3.1514
C -1.0853 3.0048 0.3931
H 0.7847 -1.3240 2.4304
H -1.5292 3.9553 0.6508
H 1.9330 -0.6028 0.2840

Structure: C=C[C@H](S/C=C\CC#N)N(C)C

27
C10H14O2S
H 1.4030 -0.7135 -3.4110
H -0.2029 -1.0166 3.7683
O 2.6355 -1.3096 2.7863
C 1.5387 -0.3850 -2.3787
H 2.4744 0.1646 -2.3098
H 0.0328 0.4866 2.9098
H -0.2853 2.3116 -1.1554
H 3.0156 0.0818 4.5386
C 0.0524 -1.2513 1.6471
H 0.4407 -2.2546 1.5246
H 1.5368 2.1454 -1.4208
C -2.1188 0.7984 -1.9750
C 0.3421 -0.5577 2.9379
C -0.6513 -0.6783 0.6694
C -3.1910 0.7519 -1.1886
C -0.9783 -0.1827 -2.0100
S -1.1044 -1.5364 -0.7873
C 0.3849 0.4644 -1.9390
O 2.0760 0.1956 4.3481
C 0.5500 1.7077 -1.4809
H -3.9612 1.5051 -1.2686
C 1.8013 -0.6204 3.3086
H 1.6121 -1.2803 -1.7611
H -1.0168 0.3384 0.7615
H -1.0361 -0.7318 -2.9562
H -2.0234 1.6064 -2.6929
H -3.3269 -0.0396 -0.4649

Structure: C=C[C@H](S/C=C/CC(=O)O)C(=C)C

27
C10H14O2S
H 3.8968 -4.6099 -0.5622
H -2.0928 2.8955 -1.7409
H 2.9544 -0.3896 0.5657
H -3.2642 -1.4311 2.1122
C -3.1105 -0.8072 1.2440
C -1.6553 0.6146 -0.1939
H -2.5042 0.5606 -0.8809
H -1.4118 1.8924 2.2075
O 3.2827 -4.0236 -1.0215
C -1.2808 2.5321 1.3474
C 2.1361 -0.6557 -0.0896
C 2.3009 -1.8857 -0.9192
C -1.2160 2.9641 -1.0942
O 3.8479 -2.7467 0.7281
H -3.9516 -0.6625 0.5784
C 1.0517 0.1253 -0.1177
H 0.9912 1.0109 0.5031
H -1.0988 -0.4047 1.6760
H -1.0903 3.5808 1.5296
H 1.3373 -2.3645 -1.1089
C -1.3710 2.0681 0.0984
C -1.9307 -0.2404 1.0005
H -1.0951 3.9998 -0.7851
H -0.3550 2.6713 -1.6941
C 3.2215 -2.8932 -0.2873
S -0.3053 -0.1433 -1.1886
H 2.7131 -1.6577 -1.9067

Structure: C=C[C@H](S/C=C\CC(=O)O)C(=C)C

26
C8H12O4S2
H -1.9928 -0.5404 2.9055
C 3.4199 -0.9486 -0.7867
H -0.1370 -0.7126 1.3554
C 0.7244 -0.3692 -1.4136
C -0.3876 0.2830 1.0118
C 1.0952 0.0843 -2.7950
H 1.5775 1.5720 -4.1858
H 1.2241 2.1722 -2.4741
O 1.8569 -2.6580 -1.9763
H 4.0966 -1.7532 -0.5089
H -5.3320 0.1582 3.1329
H 3.3951 -0.1800 -0.0211
H -0.2450 -0.8756 -1.4288
C -1.3757 1.0035 1.5423
C -2.2021 0.5047 2.6828
S 1.8314 -1.7074 -0.9015
H 1.1870 -0.7215 -3.5123
C 1.3154 1.3448 -3.1632
C -3.6791 0.6700 2.4337
S 0.6724 0.9751 -0.2086
H -1.9818 1.0650 3.5962
O -4.4049 -0.0161 3.3388
O -4.1770 1.3362 1.5666
H -1.6036 1.9895 1.1575
O 1.4348 -2.1344 0.4100
H 3.6878 -0.5415 -1.7573

Structure: C=C[C@H](S/C=C/CC(=O)O)S(C)(=O)=O

32
C10H18O2SSi
C 0.0077 3.3205 3.7403
H -0.8585 -3.2721 -0.9758
H 0.9026 0.5699 -1.3047
H -1.6646 1.2698 -2.5324
C 1.7794 -1.3520 -1.0331
C 0.0199 1.9276 3.1718
C 0.6233 -0.4068 -0.8961
H 0.4571 -2.2757 -3.6010
H 3.0352 -2.8894 -0.3520
C -1.6086 -2.4916 -1.1096
C 2.2086 -2.2317 -0.1275
H -1.0633 -1.7071 -4.2874
H -2.4388 0.6992 -1.0538
H -1.1383 4.5335 4.5734
H -2.9734 0.0921 -2.6235
Si -0.8652 -0.9959 -1.9343
H -2.4197 -2.9010 -1.7139
C 1.4030 0.7483 1.4581
H 2.2788 -1.3092 -1.9963
O 0.9419 4.0745 3.7983
H -0.1804 1.2486 4.0063
S 0.0453 -0.1421 0.7956
C 1.3040 1.5957 2.4865
H 2.1991 2.0773 2.8556
H -0.8297 1.8190 2.4945
H -2.0130 -2.2436 -0.1277
H 2.3608 0.5322 1.0027
H 0.2846 -0.5895 -4.0976
H 1.7492 -2.3052 0.8486
C -0.2325 -1.4321 -3.6355
C -2.1000 0.3963 -2.0445
O -1.2145 3.6405 4.2149

Structure: C=C[C@H](S/C=C\CC(=O)O)[Si](C)(C)C